Calculated positions (bohr), a relaxed molecule. Atoms in the order of the SMILES, hydrogens last

C=C/C=C(\B(O)O)C(=O)C1CCC1

Bonds of each atom but hydrogen, with their lengths:
C1: C2 2.535, H14 2.046, H15 2.040
C2: C1 2.535, C3 2.740, H16 2.037
C3: C2 2.740, C4 2.565, H17 2.052
C4: C3 2.565, B5 2.992, C8 2.815
B5: C4 2.992, O6 2.553, O7 2.584
O6: B5 2.553, H18 1.837
O7: B5 2.584, H19 1.816
C8: C4 2.815, O9 2.319, C10 2.851
O9: C8 2.319
C10: C8 2.851, C11 2.910, C13 2.942, H20 2.060
C11: C10 2.910, C12 2.918, H21 2.054, H22 2.053
C12: C11 2.918, C13 2.914, H23 2.055, H24 2.058
C13: C10 2.942, C12 2.914, H25 2.061, H26 2.057

C1: at (1.444, 1.006, 6.920)
C2: at (2.573, 1.352, 4.677)
C3: at (1.217, 0.881, 2.343)
C4: at (2.098, 1.116, -0.055)
B5: at (4.870, 1.967, -0.791)
O6: at (5.673, 1.948, -3.214)
O7: at (6.506, 2.762, 1.045)
C8: at (0.334, 0.462, -2.149)
O9: at (1.077, 0.388, -4.345)
C10: at (-2.389, -0.183, -1.606)
C11: at (-4.131, -0.727, -3.873)
C12: at (-5.329, -2.900, -2.338)
C13: at (-2.960, -2.903, -0.641)
H14: at (-0.497, 0.370, 7.042)
H15: at (2.432, 1.352, 8.671)
H16: at (4.505, 1.989, 4.567)
H17: at (-0.717, 0.256, 2.625)
H18: at (4.306, 1.361, -4.291)
H19: at (8.097, 3.217, 0.297)
H20: at (-3.225, 1.213, -0.342)
H21: at (-3.025, -1.425, -5.457)
H22: at (-5.351, 0.797, -4.510)
H23: at (-5.784, -4.638, -3.336)
H24: at (-6.986, -2.267, -1.295)
H25: at (-1.536, -4.224, -1.330)
H26: at (-3.203, -3.169, 1.384)